# Geometry of C1C[C@@H]2SC[C@H]3C[C@@H]3CC[C@H]2CS1, C11H18S2 (calculated, gas phase, Å, at the energy minimum)

Rotational constants (GHz): 1.067, 0.465, 0.366

31
C1C[C@@H]2SC[C@H]3C[C@@H]3CC[C@H]2CS1 C11H18S2
H -0.3045 4.0450 0.1816
H -0.6395 2.1264 -1.2875
H 0.6702 -2.6336 1.6268
H 1.5428 -0.3338 1.2923
C -0.8589 3.2153 0.5960
H -3.1429 1.6698 -0.9171
C 0.7230 -0.4793 -0.7068
C 1.4505 -1.6014 -1.4417
C -0.6248 -0.9883 -0.1096
H 0.4836 0.2610 -1.4717
H 0.8224 -2.0032 -2.2368
C -1.1014 2.0381 -0.3122
H -1.6304 3.4891 1.3015
H -0.8386 -2.9529 -1.0110
C -2.3585 1.2252 -0.3037
C -0.7158 -2.5138 -0.0183
H -0.5237 1.3648 1.6843
H 2.6679 0.0926 0.0319
H 1.5899 2.2384 -0.3559
H 0.3623 -4.1783 0.8333
C -0.1394 1.9174 0.8338
C 1.6252 0.1961 0.3393
C 0.5053 -3.1136 0.6608
S -2.1015 -0.4283 -1.0195
H -1.6092 -2.7692 0.5523
H 2.3591 -1.2159 -1.9038
H -2.7427 1.1243 0.7132
C 1.3170 1.6837 0.5470
H -0.7287 -0.6035 0.9050
H 1.9395 2.0725 1.3559
S 2.0016 -2.9447 -0.3596